Enthalpies of isomers of C10H11N5O (calculated, gas phase, 298.15 K, ±0.3 kcal/mol)

isomer: relative enthalpy (kcal/mol)
CC(C)(/C=N\O)c1ncc2ncncc2n1: 0.8
CC(C)(/C=N/O)c1ncc2ncncc2n1: 0.0